Geometry (calculated, gas phase, Å, at the energy minimum)

N#C[C@@H](O)CC(N)=O, C4H6N2O2

14
N#C[C@@H](O)CC(N)=O
H -1.276 1.595 -1.228
H 1.672 -2.293 0.989
C 0.887 -0.512 0.428
C -1.958 0.230 0.188
H -0.001 -0.478 -1.548
H 1.079 0.873 -1.170
N -2.778 -0.484 0.582
N 1.319 -1.771 0.208
H 1.130 -2.247 -0.653
C -0.876 1.096 -0.347
O -0.507 2.094 0.559
H 0.021 1.650 1.241
O 0.981 0.029 1.520
C 0.306 0.217 -0.767

Rotational constants (GHz): 2.909, 1.663, 1.371

O=COC(F)(F)F, C2HF3O2

8
O=COC(F)(F)F
F -0.726 0.506 1.452
F 0.958 1.728 0.921
C 0.380 0.558 0.732
O 0.116 0.464 -0.614
F 1.202 -0.394 1.138
H -0.623 -0.572 -2.150
O -0.813 -1.609 -0.408
C -0.493 -0.681 -1.072

Rotational constants (GHz): 5.078, 2.219, 2.110

CC(C)(C)c1c(C(=O)O)nnc(N)c1CN, C10H16N4O2

32
CC(C)(C)c1c(C(=O)O)nnc(N)c1CN
N 0.337 0.905 -2.586
H -1.290 1.773 1.467
H 1.820 2.101 -3.012
C -0.779 0.935 1.943
H -2.507 -2.116 -1.908
C 0.874 0.851 -1.376
C -1.520 -1.561 0.307
H 0.840 -1.415 1.919
H -1.954 -3.559 0.323
O 2.614 2.081 -2.448
C 2.313 1.288 -1.419
H -0.543 -3.215 -0.408
N -2.440 -1.194 -2.317
H -2.626 -1.136 -3.304
C 1.319 1.962 1.310
H -0.542 1.228 2.966
H -1.476 0.108 1.996
C 0.222 0.257 -0.259
H 1.232 2.319 2.335
N -1.500 -2.903 -0.298
N -0.801 0.302 -2.875
C 0.540 0.639 1.200
C 1.355 -0.455 1.898
C -1.313 -0.509 -1.950
H 0.892 2.728 0.660
H 2.371 1.851 1.081
H -2.567 -1.270 0.423
H 1.552 -0.157 2.928
C -0.826 -0.583 -0.612
H -1.057 -1.557 1.287
O 3.153 0.885 -0.657
H 2.308 -0.584 1.387

Rotational constants (GHz): 0.693, 0.491, 0.341

C[C@@H](N)N1CCC[C@@H](Cl)C1, C7H15ClN2

25
C[C@@H](N)N1CCC[C@@H](Cl)C1
H 1.175 -1.218 2.081
H 1.432 1.129 0.167
H -2.913 -0.138 0.796
H -1.924 2.871 -0.905
H 0.637 1.143 1.751
H -3.427 1.108 -0.134
C 1.970 -1.577 0.109
H 2.528 -2.455 0.433
Cl 3.224 -0.091 2.011
H -1.271 1.577 -1.911
H 0.388 -0.132 -1.644
C -1.410 1.085 0.189
N -2.691 0.426 -0.014
H 0.069 -2.600 0.109
H -0.196 2.533 -0.873
H -1.366 1.636 1.137
C -1.181 2.074 -0.947
N -0.400 0.040 0.319
H 2.598 -1.031 -0.600
H 0.854 -2.537 -1.467
C -0.161 -0.728 -0.897
C 0.848 0.524 0.879
H -1.126 -0.998 -1.320
C 0.654 -1.966 -0.560
C 1.688 -0.673 1.291

Rotational constants (GHz): 2.028, 0.637, 0.545